Calculated effects of one substituent (isolated molecules, 298.15 K, machine-learned potential, ±0.02 eV)

**Bond dissociation enthalpy**

substituent,molecule,product,bond dissociation enthalpy (eV)
cyclopropyl,C#CCC(O)CC1CC1,C#CCC([O])CC1CC1 + [H],4.633
methylthio,C#CCC(O)CSC,C#CCC([O])CSC + [H],4.648
methyl,C#CCC(O)CC,C#CCC([O])CC + [H],4.649
amino,C#CCC(O)CN,C#CCC([O])CN + [H],4.654
H,C#CCC(C)O,C#CCC(C)[O] + [H],4.659
vinyl,C#CCC(O)CC=C,C#CCC([O])CC=C + [H],4.675
aminomethyl,C#CCC(O)CCN,C#CCC([O])CCN + [H],4.690
mercapto,C#CCC(O)CS,C#CCC([O])CS + [H],4.693
hydroxy,C#CCC(O)CO,C#CCC([O])CO + [H],4.695
acetamido,C#CCC(O)CNC(C)=O,C#CCC([O])CNC(C)=O + [H],4.702
ethynyl,C#CCC(O)CC#C,C#CCC([O])CC#C + [H],4.712
acetyl,C#CCC(O)CC(C)=O,C#CCC([O])CC(C)=O + [H],4.725
cyano,C#CCC(O)CC#N,C#CCC([O])CC#N + [H],4.726
acetoxy,C#CCC(O)COC(C)=O,C#CCC([O])COC(C)=O + [H],4.730
chloro,C#CCC(O)CCl,C#CCC([O])CCl + [H],4.731
bromo,C#CCC(O)CBr,C#CCC([O])CBr + [H],4.732
trifluoromethyl,C#CCC(O)CC(F)(F)F,C#CCC([O])CC(F)(F)F + [H],4.735
methoxycarbonyl,C#CCC(O)CC(=O)OC,C#CCC([O])CC(=O)OC + [H],4.752
carboxy,C#CCC(O)CC(=O)O,C#CCC([O])CC(=O)O + [H],4.754
methylsulfonyl,C#CCC(O)CS(C)(=O)=O,C#CCC([O])CS(C)(=O)=O + [H],4.772

**Hydrogenation of the C#C bond to C=C with [H][H]**

substituent,molecule,product,reaction enthalpy (eV)
nitro,N#CCC#CC[N+](=O)[O-],N#CCC=CC[N+](=O)[O-],-2.020
fluoro,N#CCC#CCF,N#CCC=CCF,-2.007
acetoxy,CC(=O)OCC#CCC#N,CC(=O)OCC=CCC#N,-1.971
methoxy,COCC#CCC#N,COCC=CCC#N,-1.949
hydroxy,N#CCC#CCO,N#CCC=CCO,-1.942
acetamido,CC(=O)NCC#CCC#N,CC(=O)NCC=CCC#N,-1.937
mercapto,N#CCC#CCS,N#CCC=CCS,-1.934
trifluoromethyl,N#CCC#CCC(F)(F)F,N#CCC=CCC(F)(F)F,-1.931
methylsulfonyl,CS(=O)(=O)CC#CCC#N,CS(=O)(=O)CC=CCC#N,-1.923
phenyl,N#CCC#CCc1ccccc1,N#CCC=CCc1ccccc1,-1.910
methylthio,CSCC#CCC#N,CSCC=CCC#N,-1.906
methoxycarbonyl,COC(=O)CC#CCC#N,COC(=O)CC=CCC#N,-1.902
amino,N#CCC#CCN,N#CCC=CCN,-1.882
dimethylamino,CN(C)CC#CCC#N,CN(C)CC=CCC#N,-1.865
acetyl,CC(=O)CC#CCC#N,CC(=O)CC=CCC#N,-1.856
hydroxymethyl,N#CCC#CCCO,N#CCC=CCCO,-1.837
methyl,CCC#CCC#N,CCC=CCC#N,-1.834
aminomethyl,N#CCC#CCCN,N#CCC=CCCN,-1.828
benzyl,N#CCC#CCCc1ccccc1,N#CCC=CCCc1ccccc1,-1.825
tert-butyl,CC(C)(C)CC#CCC#N,CC(C)(C)CC=CCC#N,-1.790

**Proton affinity**

substituent,molecule,product,proton affinity (eV)
cyano,CN(C)C(N)C(=O)NCC#N,CN(C)C([NH3+])C(=O)NCC#N,9.496
nitro,CN(C)C(N)C(=O)NC[N+](=O)[O-],CN(C)C([NH3+])C(=O)NC[N+](=O)[O-],9.510
bromo,CN(C)C(N)C(=O)NCBr,CN(C)C([NH3+])C(=O)NCBr,9.569
chloro,CN(C)C(N)C(=O)NCCl,CN(C)C([NH3+])C(=O)NCCl,9.571
methylsulfonyl,CN(C)C(N)C(=O)NCS(C)(=O)=O,CN(C)C([NH3+])C(=O)NCS(C)(=O)=O,9.576
trifluoromethyl,CN(C)C(N)C(=O)NCC(F)(F)F,CN(C)C([NH3+])C(=O)NCC(F)(F)F,9.580
hydroxy,CN(C)C(N)C(=O)NCO,CN(C)C([NH3+])C(=O)NCO,9.630
mercapto,CN(C)C(N)C(=O)NCS,CN(C)C([NH3+])C(=O)NCS,9.658
methylthio,CSCNC(=O)C(N)N(C)C,CSCNC(=O)C([NH3+])N(C)C,9.693
ethynyl,C#CCNC(=O)C(N)N(C)C,C#CCNC(=O)C([NH3+])N(C)C,9.723
acetoxy,CC(=O)OCNC(=O)C(N)N(C)C,CC(=O)OCNC(=O)C([NH3+])N(C)C,9.750
formyl,CN(C)C(N)C(=O)NCC=O,CN(C)C([NH3+])C(=O)NCC=O,9.772
dimethylamino,CN(C)CNC(=O)C(N)N(C)C,CN(C)CNC(=O)C([NH3+])N(C)C,9.783
hydroxymethyl,CN(C)C(N)C(=O)NCCO,CN(C)C([NH3+])C(=O)NCCO,9.785
carboxy,CN(C)C(N)C(=O)NCC(=O)O,CN(C)C([NH3+])C(=O)NCC(=O)O,9.790
vinyl,C=CCNC(=O)C(N)N(C)C,C=CCNC(=O)C([NH3+])N(C)C,9.796
methoxycarbonyl,COC(=O)CNC(=O)C(N)N(C)C,COC(=O)CNC(=O)C([NH3+])N(C)C,9.826
acetyl,CC(=O)CNC(=O)C(N)N(C)C,CC(=O)CNC(=O)C([NH3+])N(C)C,9.834
tert-butyl,CN(C)C(N)C(=O)NCC(C)(C)C,CN(C)C([NH3+])C(=O)NCC(C)(C)C,9.837
cyclopropyl,CN(C)C(N)C(=O)NCC1CC1,CN(C)C([NH3+])C(=O)NCC1CC1,9.857